**Electron affinities of radicals, computed (isolated molecules, 298.15 K, ±2 kJ/mol)**

radical,anion,electron affinity (kJ/mol)
CNC1CCC[N]CC1,CNC1CCC[N-]CC1,79
C[N]C1CCCNCC1,C[N-]C1CCCNCC1,82
[CH2]C(=O)NC1CCOC1SC(N)=O,[CH2-]C(=O)NC1CCOC1SC(N)=O,164
CS[C](NCN)C(=O)O,CS[C-](NCN)C(=O)O,169
[CH2]C(=O)OCCC(C)CC,[CH2-]C(=O)OCCC(C)CC,175
[CH2]C(=O)Nc1ccc2cc(SC)oc2c1,[CH2-]C(=O)Nc1ccc2cc(SC)oc2c1,197
[NH]c1ccc(C(=O)O)s1,[NH-]c1ccc(C(=O)O)s1,223
[O]CCCO[N+](=O)[O-],O=[N+]([O-])OCCC[O-],229
CSc1cc2ccc([N]C(C)=O)cc2o1,CSc1cc2ccc([N-]C(C)=O)cc2o1,264
CC(=O)[N]C1CCOC1SC(N)=O,CC(=O)[N-]C1CCOC1SC(N)=O,324
[C]#CCCOC(=O)OCc1ccncc1,[C-]#CCCOC(=O)OCc1ccncc1,332
Nc1ccc(C([O])=O)s1,Nc1ccc(C(=O)[O-])s1,348
CC(=O)NC1CCOC1SC([NH])=O,CC(=O)NC1CCOC1SC([NH-])=O,362